Isomers of C10H12N2O2 (computed, gas phase, 298.15 K, from a machine-learned potential, ±0.01 eV):

isomer: relative enthalpy (eV)
N#CC[C@@H]1C(=O)NC(=O)[C@H]1C1CCC1: 0.000
N#CC[C@@H]1C(=O)NC(=O)[C@@H]1C1CCC1: 0.042